Conformers, computed (gas phase, atoms numbered as in the SMILES, hydrogens last, ±0.4 kJ/mol):

C#CC(=N)C[Si](C)(C)C

conformer: shape, energy above the lowest (kJ/mol)
1: C2-C3-C5-Si6 -86°; C3-C5-Si6-C7 179°, 0.00
2: C2-C3-C5-Si6 -87°; C3-C5-Si6-C7 -60°, 6.33

CC(C)[C@H](C)Cc1ccccc1

1: C1-C2-C4-C5 -66°; C2-C4-C6-C7 -58°; C4-C6-C7-C8 -69°, 0.00
2: C1-C2-C4-C5 -65°; C2-C4-C6-C7 -166°; C4-C6-C7-C8 -105°, 0.82
3: C1-C2-C4-C5 -166°; C2-C4-C6-C7 -168°; C4-C6-C7-C8 74°, 0.96
4: C1-C2-C4-C5 -51°; C2-C4-C6-C7 65°; C4-C6-C7-C8 -90°, 3.41
5: C1-C2-C4-C5 -158°; C2-C4-C6-C7 -64°; C4-C6-C7-C8 -62°, 5.84

NC[C@H](COC(F)(F)F)c1ccco1

1: H15-N1-C2-C3 -172°; N1-C2-C3-C4 56°; C2-C3-C4-O5 62°; C3-C4-O5-C6 -175°; C4-O5-C6-F7 61°, 0.00
2: H15-N1-C2-C3 -66°; N1-C2-C3-C4 -173°; C2-C3-C4-O5 60°; C3-C4-O5-C6 104°; C4-O5-C6-F7 64°, 1.11
3: H15-N1-C2-C3 62°; N1-C2-C3-C4 -177°; C2-C3-C4-O5 59°; C3-C4-O5-C6 102°; C4-O5-C6-F7 -57°, 1.98
4: H15-N1-C2-C3 -80°; N1-C2-C3-C4 -59°; C2-C3-C4-O5 -61°; C3-C4-O5-C6 -177°; C4-O5-C6-F7 -179°, 2.29
5: H15-N1-C2-C3 -58°; N1-C2-C3-C4 -178°; C2-C3-C4-O5 177°; C3-C4-O5-C6 -100°; C4-O5-C6-F7 176°, 3.73

CN(C/C=N\O)[C@H]1CNCOC1

1: C1-N2-C3-C4 75°; N2-C3-C4-N5 -169°; C4-N5-O6-H19 178°; C1-N2-C7-C8 -60°; N2 on C7 axial, 0.00
2: C1-N2-C3-C4 166°; N2-C3-C4-N5 110°; C4-N5-O6-H19 179°; C1-N2-C7-C8 -70°; N2 on C7 axial, 0.80
3: C1-N2-C3-C4 162°; N2-C3-C4-N5 150°; C4-N5-O6-H19 -179°; C1-N2-C7-C8 83°; N2 on C7 axial, 1.95
4: C1-N2-C3-C4 -151°; N2-C3-C4-N5 40°; C4-N5-O6-H19 -16°; C1-N2-C7-C8 172°; N2 on C7 equatorial; hydrogen bond O6-H···N2 1.81 Å, 5.22
5: C1-N2-C3-C4 -66°; N2-C3-C4-N5 -106°; C4-N5-O6-H19 -178°; C1-N2-C7-C8 -90°; N2 on C7 axial, 6.88

C[C@H]1CN[C@H]2NCCC[C@@H]21

1: N4 on C5 equatorial; C2 on C10 equatorial, 0.00
2: N4 on C5 equatorial; C2 on C10 equatorial, 13.05
3: differs in other angles, 22.47
4: differs in other angles, 32.44

O=S(=O)(Nc1nc(C(F)F)nnc1S)[C@H]1CCNN1

1: O1-S2-N4-C5 45°; S2-N4-C5-N6 93°; N6-C7-C8-F9 -59°; N12-C13-S14-H22 -177°; O1-S2-C15-C16 75°, 0.00
2: O1-S2-N4-C5 177°; S2-N4-C5-N6 21°; N6-C7-C8-F9 -56°; N12-C13-S14-H22 2°; O1-S2-C15-C16 -140°; hydrogen bond N19-H···O1 2.21 Å, 7.56
3: O1-S2-N4-C5 -38°; S2-N4-C5-N6 -27°; N6-C7-C8-F9 -61°; N12-C13-S14-H22 1°; O1-S2-C15-C16 -166°, 9.27
4: O1-S2-N4-C5 -152°; S2-N4-C5-N6 -38°; N6-C7-C8-F9 116°; N12-C13-S14-H22 -3°; O1-S2-C15-C16 73°; hydrogen bond N18-H···O3 2.27 Å; hydrogen bond N19-H···N6 2.16 Å, 11.10
5: O1-S2-N4-C5 -34°; S2-N4-C5-N6 -27°; N6-C7-C8-F9 -53°; N12-C13-S14-H22 -2°; O1-S2-C15-C16 -78°; hydrogen bond N19-H···N6 2.11 Å, 19.75